**Geometry, computed (gas phase, Å, at the energy minimum)**

**CC[C@](C)(CC(=O)OCF)[C@@]1(NC)C[C@H]1CN, C12H23FN2O2**

40
CC[C@](C)(CC(=O)OCF)[C@@]1(NC)C[C@H]1CN
H -2.067 0.932 0.941
C -0.293 -3.754 -2.167
H -1.336 -4.051 -2.112
C -1.503 0.201 -1.030
H -3.422 0.648 -0.147
C 0.235 1.978 -1.213
H 1.016 -1.888 0.961
H 2.466 1.137 0.263
H 0.969 2.932 1.080
H 1.087 3.760 3.274
C 0.001 0.498 -0.906
C 0.879 -1.758 -1.884
C -2.396 1.010 -0.095
C 1.954 0.391 0.854
C 0.548 0.025 0.454
N 0.192 -1.360 0.713
F 0.249 -4.315 -3.292
H 0.322 -0.039 -2.971
H -0.097 2.179 -2.233
H -1.798 0.398 -2.064
H 0.646 0.317 2.601
H -2.411 2.067 -0.358
O -0.280 -2.365 -2.281
H 2.593 -0.395 1.232
H 1.289 2.248 -1.153
H -0.936 -2.704 1.814
H 0.293 -4.076 -1.312
H -1.842 -1.316 1.230
C 0.804 0.878 1.687
H -0.535 2.541 1.908
H -0.327 2.630 -0.552
O 1.857 -2.371 -1.554
C 0.545 2.349 1.894
H -0.773 -1.141 2.621
H 1.809 0.102 -2.021
C 0.783 -0.263 -2.008
C -0.887 -1.630 1.647
N 1.220 2.769 3.124
H -1.660 -0.863 -0.870
H 0.809 2.301 3.921

Rotational constants (GHz): 0.835, 0.268, 0.260

**CC[C@](C)(CC(=O)OCF)[C@@]1(NC)C[C@@H]1CN, C12H23FN2O2**

40
CC[C@](C)(CC(=O)OCF)[C@@]1(NC)C[C@@H]1CN
H 2.194 1.232 -0.629
N -1.815 0.852 0.201
C -0.232 0.037 -1.649
H 1.876 -3.847 0.097
C -0.484 0.798 -0.355
H -2.228 -0.067 0.265
H -1.060 2.039 -2.098
H 4.094 0.511 0.754
H -2.289 -0.169 -2.183
F 0.538 -4.472 1.438
C 3.139 0.750 1.220
H 3.196 1.776 1.579
H 1.124 2.222 2.337
H 0.900 2.966 0.749
H -3.653 1.788 0.344
H -1.150 -0.619 -3.443
H -1.671 -2.210 -1.049
H -0.504 2.423 1.684
C 0.902 -3.566 0.482
N -1.361 -2.100 -2.006
C -0.221 1.540 -1.635
C 2.011 0.560 0.211
C -2.753 1.850 -0.267
O -1.160 -2.021 1.008
H 0.135 -3.532 -0.285
H -0.693 0.105 2.325
O 1.071 -2.305 1.076
H 0.721 2.053 -1.758
H -3.055 1.753 -1.317
H 0.729 -0.448 -1.750
C -0.067 -1.588 1.274
H -2.020 -2.596 -2.591
H 3.030 0.094 2.084
C 0.594 0.821 0.752
C -1.338 -0.682 -2.370
C 0.528 2.193 1.424
H -2.328 2.844 -0.134
H 1.018 -0.301 2.563
C 0.216 -0.226 1.831
H 2.070 -0.455 -0.179

Rotational constants (GHz): 0.558, 0.399, 0.305

**CC[C@](C)(C/C=N/O)CNc1ncn[nH]1, C9H17N5O**

32
CC[C@](C)(C/C=N/O)CNc1ncn[nH]1
C 2.179 0.962 1.463
C -0.131 -2.108 1.403
H -1.751 -0.469 0.408
O -2.101 -3.100 1.466
C 1.995 0.513 -1.576
C -0.136 0.854 0.624
H 0.093 1.763 0.072
C -2.366 2.075 -2.717
H -2.353 2.897 -3.411
C -1.811 0.806 -1.146
N -1.173 0.157 -0.127
H 0.025 -2.767 0.552
H -2.827 -3.126 2.093
H 1.855 -1.649 1.954
H 2.346 0.017 -2.480
H 2.781 1.193 -1.252
H 2.561 -1.121 -0.292
H 0.613 -0.709 2.782
C 1.148 0.035 0.821
N -1.229 -2.156 2.048
N -2.945 0.351 -1.715
C 1.668 -0.526 -0.509
H 1.821 1.327 2.427
H 2.383 1.827 0.834
H 0.924 -1.213 -0.915
H -3.469 -0.480 -1.515
H 3.118 0.434 1.630
N -3.317 1.170 -2.746
H 1.119 1.104 -1.842
C 0.908 -1.121 1.816
N -1.411 1.908 -1.755
H -0.517 1.154 1.605

Rotational constants (GHz): 0.719, 0.439, 0.308

**CC[C@](C)(C/C=N\O)CNc1ncn[nH]1, C9H17N5O**

32
CC[C@](C)(C/C=N\O)CNc1ncn[nH]1
C -2.441 -0.112 1.117
H 1.464 1.092 -0.487
H -0.559 0.554 1.894
H 1.640 -0.161 1.497
H 4.042 0.211 -0.733
N -1.366 1.981 -1.771
C -0.099 -1.105 0.619
H 2.321 -2.978 0.456
N 3.263 -1.404 -0.234
H -2.445 0.571 0.269
C -0.017 -0.348 -0.709
H -1.001 -0.299 -1.169
C 2.324 -1.895 0.477
C 1.295 -1.171 1.282
H 1.209 3.635 -0.985
C -0.603 -2.517 0.323
H 0.037 -3.023 -0.401
N 0.350 3.264 -1.344
H -2.957 -1.025 0.821
H -1.071 -1.001 2.520
H 1.187 -1.693 2.236
H 0.638 -0.893 -1.395
N -0.531 4.080 -2.002
H -1.609 -2.494 -0.093
N 0.460 1.018 -0.543
H -2.411 3.579 -2.751
H -3.027 0.346 1.913
C -0.170 2.027 -1.212
O 3.262 0.012 -0.210
C -1.527 3.257 -2.230
C -1.027 -0.391 1.612
H -0.627 -3.116 1.235

Rotational constants (GHz): 0.841, 0.408, 0.304

**CC[C@](C)(CCO)[C@]12C[C@H](P(C)C)C[C@H]1C[C@@H]2C(=O)OC, C17H31O3P**

52
CC[C@](C)(CCO)[C@]12C[C@H](P(C)C)C[C@H]1C[C@@H]2C(=O)OC
H 2.775 -0.830 1.799
H 2.730 1.087 3.089
H -0.823 -0.811 1.554
H 1.921 -3.971 0.295
P -3.696 -0.606 1.439
C -0.801 1.235 -1.917
H -5.362 0.174 -0.148
H -0.613 2.351 -0.007
H -5.945 -1.215 0.765
H -4.825 -1.461 -0.587
H 2.258 -2.932 1.669
H -0.953 0.928 1.706
H 3.155 -2.731 0.167
H -0.289 1.410 -2.858
C 0.048 0.250 -0.122
H -1.920 -1.868 -0.735
C 1.873 -0.228 1.663
C -0.715 -0.218 -1.421
H 2.647 4.324 -2.250
C -3.255 -2.379 1.655
H -2.321 -2.472 2.209
O 1.136 2.042 2.257
H 1.224 2.710 1.567
H 3.638 2.889 -1.939
H 0.164 -2.243 0.585
H 1.139 -0.621 2.371
H -0.162 -0.866 -2.097
H 2.975 3.167 -3.574
C -5.080 -0.803 0.245
O 1.619 2.519 -2.235
H -2.708 0.989 0.003
C 1.382 -0.476 0.221
H 2.136 -0.183 -1.801
C 2.248 1.176 2.112
H -2.812 -0.722 -1.741
H -3.168 -2.918 0.711
H 0.929 -2.207 -0.983
H 3.328 -0.813 -0.665
C 2.492 -0.122 -0.771
C -2.371 -0.012 0.296
C 2.173 -2.952 0.584
C 1.209 2.562 -0.964
H -4.036 -2.849 2.251
H 2.982 1.619 1.435
C 1.097 -1.997 0.075
C -1.010 0.108 0.995
H 2.891 0.877 -0.608
H -1.814 1.631 -1.989
C 2.800 3.280 -2.510
C -2.044 -0.808 -0.971
C -0.020 1.742 -0.689
O 1.775 3.247 -0.135

Rotational constants (GHz): 0.409, 0.198, 0.175